**Conformers (computed, isolated molecules, atoms numbered as in the SMILES, hydrogens last, from a machine-learned potential, ±0.004 eV)**

C=C(C)[C@@H]1CC[C@H]1C(C)=O:

conformer: shape, ΔE (eV)
- 1: C1-C2-C4-C5 -11°; C6-C7-C8-C9 -76°, 0.000
- 2: C1-C2-C4-C5 109°; C6-C7-C8-C9 -180°, 0.011
- 3: C1-C2-C4-C5 -136°; C6-C7-C8-C9 -177°, 0.015
- 4: C1-C2-C4-C5 117°; C6-C7-C8-C9 -83°, 0.024

C=CCC(C)(C)C(C)(C)C:

- 1: C1-C2-C3-C4 114°; C2-C3-C4-C5 49°; C3-C4-C7-C8 46°, 0.000
- 2: C1-C2-C3-C4 131°; C2-C3-C4-C5 177°; C3-C4-C7-C8 79°, 0.044
- 3: C1-C2-C3-C4 -103°; C2-C3-C4-C5 180°; C3-C4-C7-C8 -161°, 0.058
- 4: C1-C2-C3-C4 -9°; C2-C3-C4-C5 68°; C3-C4-C7-C8 -46°, 0.201

CO[C@@H]1CS[C@@H](P(C)C)[C@@H]1CNC(C)=O:

- 1: C1-O2-C3-C4 -78°; S5-C6-P7-C8 58°; C6-C10-C11-N12 79°; C10-C11-N12-C13 75°; C11-N12-C13-C14 -174°, 0.000
- 2: C1-O2-C3-C4 -77°; S5-C6-P7-C8 58°; C6-C10-C11-N12 76°; C10-C11-N12-C13 74°; C11-N12-C13-C14 -173°, 0.004
- 3: C1-O2-C3-C4 -173°; S5-C6-P7-C8 -64°; C6-C10-C11-N12 68°; C10-C11-N12-C13 71°; C11-N12-C13-C14 -180°, 0.029
- 4: C1-O2-C3-C4 -71°; S5-C6-P7-C8 -42°; C6-C10-C11-N12 176°; C10-C11-N12-C13 -74°; C11-N12-C13-C14 -180°, 0.043
- 5: C1-O2-C3-C4 -173°; S5-C6-P7-C8 51°; C6-C10-C11-N12 72°; C10-C11-N12-C13 76°; C11-N12-C13-C14 180°, 0.092